Calculated bond strengths (gas phase, 298.15 K, ±0.6 kcal/mol)

**OCCc1nnc[nH]1**

| bond | radicals formed | bond dissociation enthalpy (kcal/mol) |
| --- | --- | --- |
| C-H | OCCc1nn[c][nH]1 + [H] | 118.3 |
| C-C | [CH2]CO + [c]1nnc[nH]1 | 115.1 |
| O-H | [O]CCc1nnc[nH]1 + [H] | 106.3 |
| N-H | OCCC1=NN=C[N]1 + [H] | 101.6 |
| C-O | [OH] + [CH2]Cc1nnc[nH]1 | 97.4 |
| C-H | O[CH]Cc1nnc[nH]1 + [H] | 94.8 |
| C-H | OC[CH]c1nnc[nH]1 + [H] | 91.1 |
| C-C | [CH2]O + [CH2]c1nnc[nH]1 | 80.0 |

**CCC1CC(CC)C(=O)O1**

| bond | radicals formed | bond dissociation enthalpy (kcal/mol) |
| --- | --- | --- |
| C-H | [CH2]CC1CC(CC)C(=O)O1 + [H] | 101.7 |
| C-H | [CH2]CC1CC(CC)OC1=O + [H] | 101.2 |
| C-H | C[CH]C1CC(CC)C(=O)O1 + [H] | 100.1 |
| C-H | CCC1[CH]C(CC)C(=O)O1 + [H] | 99.6 |
| C-H | C[CH]C1CC(CC)OC1=O + [H] | 98.7 |
| C-H | CC[C]1CC(CC)C(=O)O1 + [H] | 96.1 |
| C-H | CC[C]1CC(CC)OC1=O + [H] | 91.5 |
| C-C | [CH3] + [CH2]C1CC(CC)C(=O)O1 | 91.0 |
| C-C | [CH2]C1CC(CC)OC1=O + [CH3] | 90.4 |
| C-C | [CH2]C + CCC1C[CH]OC1=O | 89.0 |
| C-C | CCC1C[CH]C(=O)O1 + [CH2]C | 84.4 |

**COC(=S)CC=O**

| bond | radicals formed | bond dissociation enthalpy (kcal/mol) |
| --- | --- | --- |
| C-H | [CH2]OC(=S)CC=O + [H] | 99.7 |
| C-O | C[O] + O=CC[C]=S | 95.3 |
| C-H | COC(=S)C[C]=O + [H] | 89.2 |
| C-H | COC(=S)[CH]C=O + [H] | 85.3 |
| C-C | CO[C]=S + [CH2]C=O | 81.2 |
| C-C | [CH2]C(=S)OC + [CH]=O | 71.3 |
| C-O | [CH3] + [O]C(=S)CC=O | 63.9 |

**NCc1cccc(S(=O)(=O)NC[N+](=O)[O-])c1**

| bond | radicals formed | bond dissociation enthalpy (kcal/mol) |
| --- | --- | --- |
| C-H | NCc1cc[c]c(S(=O)(=O)NC[N+](=O)[O-])c1 + [H] | 115.0 |
| C-H | NCc1[c]c(S(=O)(=O)NC[N+](=O)[O-])ccc1 + [H] | 114.0 |
| C-H | NCc1c[c]cc(S(=O)(=O)NC[N+](=O)[O-])c1 + [H] | 113.2 |
| C-H | NCc1[c]ccc(S(=O)(=O)NC[N+](=O)[O-])c1 + [H] | 113.0 |
| N-H | NCc1cccc(S(=O)(=O)[N]C[N+](=O)[O-])c1 + [H] | 107.8 |
| N-H | [NH]Cc1cccc(S(=O)(=O)NC[N+](=O)[O-])c1 + [H] | 101.0 |
| C-C | [CH2]N + O=[N+]([O-])CNS(=O)(=O)c1c[c]ccc1 | 97.6 |
| C-N | [NH]S(=O)(=O)c1cccc(CN)c1 + [CH2][N+](=O)[O-] | 92.0 |
| C-H | NCc1cccc(S(=O)(=O)N[CH][N+](=O)[O-])c1 + [H] | 90.7 |
| C-S | NCc1c[c]ccc1 + O=[N+]([O-])CN[S](=O)=O | 88.6 |
| C-H | N[CH]c1cccc(S(=O)(=O)NC[N+](=O)[O-])c1 + [H] | 80.4 |
| C-N | [NH2] + [CH2]c1cccc(S(=O)(=O)NC[N+](=O)[O-])c1 | 74.7 |
| N-S | NCc1cccc([S](=O)=O)c1 + [NH]C[N+](=O)[O-] | 74.5 |
| C-N | [CH2]NS(=O)(=O)c1cccc(CN)c1 + O=[N+][O-] | 58.4 |

**CN(CCc1ccccc1)C(=O)CCl**

| bond | radicals formed | bond dissociation enthalpy (kcal/mol) |
| --- | --- | --- |
| C-H | CN(CCc1cc[c]cc1)C(=O)CCl + [H] | 112.9 |
| C-H | CN(CCc1c[c]ccc1)C(=O)CCl + [H] | 112.7 |
| C-H | CN(CCc1[c]cccc1)C(=O)CCl + [H] | 112.3 |
| C-C | [CH2]CN(C)C(=O)CCl + [c]1ccccc1 | 105.4 |
| C-H | CN([CH]Cc1ccccc1)C(=O)CCl + [H] | 95.7 |
| C-H | CN(CCc1ccccc1)C(=O)[CH]Cl + [H] | 93.8 |
| C-H | [CH2]N(CCc1ccccc1)C(=O)CCl + [H] | 93.5 |
| C-N | C[N]C(=O)CCl + [CH2]Cc1ccccc1 | 92.4 |
| C-N | C[N]CCc1ccccc1 + O=[C]CCl | 92.3 |
| C-N | [CH3] + O=C(CCl)[N]CCc1ccccc1 | 90.8 |
| C-H | CN(C[CH]c1ccccc1)C(=O)CCl + [H] | 90.5 |
| C-C | CN([C]=O)CCc1ccccc1 + [CH2]Cl | 81.9 |
| C-Cl | [CH2]C(=O)N(C)CCc1ccccc1 + [Cl] | 78.9 |
| C-C | [CH2]N(C)C(=O)CCl + [CH2]c1ccccc1 | 72.3 |

**NCc1cc(Cc2ccccc2)cc(F)n1**

| bond | radicals formed | bond dissociation enthalpy (kcal/mol) |
| --- | --- | --- |
| C-F | NCc1cc(Cc2ccccc2)c[c]n1 + [F] | 126.4 |
| C-H | NCc1cc(Cc2ccccc2)[c]c(F)n1 + [H] | 115.4 |
| C-H | NCc1[c]c(Cc2ccccc2)cc(F)n1 + [H] | 114.4 |
| C-H | NCc1cc(Cc2cc[c]cc2)cc(F)n1 + [H] | 113.0 |
| C-H | NCc1cc(Cc2c[c]ccc2)cc(F)n1 + [H] | 112.7 |
| C-H | NCc1cc(Cc2[c]cccc2)cc(F)n1 + [H] | 112.7 |
| N-H | [NH]Cc1cc(Cc2ccccc2)cc(F)n1 + [H] | 100.5 |
| C-C | [CH2]N + Fc1cc(Cc2ccccc2)c[c]n1 | 94.0 |
| C-C | [CH2]c1cc(F)nc(CN)c1 + [c]1ccccc1 | 91.9 |
| C-C | NCc1c[c]cc(F)n1 + [CH2]c1ccccc1 | 91.6 |
| C-H | NCc1cc([CH]c2ccccc2)cc(F)n1 + [H] | 83.6 |
| C-H | N[CH]c1cc(Cc2ccccc2)cc(F)n1 + [H] | 76.0 |
| C-N | [NH2] + [CH2]c1cc(Cc2ccccc2)cc(F)n1 | 74.8 |

**CC(CS(C)(=O)=O)c1ccccc1**

| bond | radicals formed | bond dissociation enthalpy (kcal/mol) |
| --- | --- | --- |
| C-H | CC(CS(C)(=O)=O)c1cc[c]cc1 + [H] | 113.1 |
| C-H | CC(CS(C)(=O)=O)c1c[c]ccc1 + [H] | 112.8 |
| C-H | CC(CS(C)(=O)=O)c1[c]cccc1 + [H] | 111.9 |
| C-H | [CH2]S(=O)(=O)CC(C)c1ccccc1 + [H] | 104.5 |
| C-H | [CH2]C(CS(C)(=O)=O)c1ccccc1 + [H] | 101.9 |
| C-C | C[CH]CS(C)(=O)=O + [c]1ccccc1 | 100.4 |
| C-H | CC([CH]S(C)(=O)=O)c1ccccc1 + [H] | 100.3 |
| C-H | C[C](CS(C)(=O)=O)c1ccccc1 + [H] | 86.4 |
| C-C | C[CH]c1ccccc1 + [CH2]S(C)(=O)=O | 80.9 |
| C-C | [CH3] + CS(=O)(=O)C[CH]c1ccccc1 | 77.0 |
| C-S | [CH2]C(C)c1ccccc1 + C[S](=O)=O | 73.6 |
| C-S | CC(C[S](=O)=O)c1ccccc1 + [CH3] | 72.2 |

**FC(F)(F)c1ncc(Cc2cccc3ccccc23)n1C(F)(F)F**

| bond | radicals formed | bond dissociation enthalpy (kcal/mol) |
| --- | --- | --- |
| C-F | F[C](F)n1c(Cc2cccc3ccccc23)cnc1C(F)(F)F + [F] | 123.9 |
| C-F | [F] + F[C](F)c1ncc(Cc2cccc3ccccc23)n1C(F)(F)F | 119.4 |
| C-H | FC(F)(F)c1n[c]c(Cc2cccc3ccccc23)n1C(F)(F)F + [H] | 119.2 |
| C-H | FC(F)(F)c1ncc(Cc2cc[c]c3ccccc23)n1C(F)(F)F + [H] | 113.4 |
| C-H | FC(F)(F)c1ncc(Cc2cccc3[c]cccc23)n1C(F)(F)F + [H] | 113.2 |
| C-H | FC(F)(F)c1ncc(Cc2c[c]cc3ccccc23)n1C(F)(F)F + [H] | 113.1 |
| C-H | FC(F)(F)c1ncc(Cc2cccc3c[c]ccc23)n1C(F)(F)F + [H] | 113.1 |
| C-H | FC(F)(F)c1ncc(Cc2cccc3cc[c]cc23)n1C(F)(F)F + [H] | 112.9 |
| C-H | FC(F)(F)c1ncc(Cc2[c]ccc3ccccc23)n1C(F)(F)F + [H] | 112.9 |
| C-H | FC(F)(F)c1ncc(Cc2cccc3ccc[c]c23)n1C(F)(F)F + [H] | 112.2 |
| C-C | F[C](F)F + FC(F)(F)n1[c]ncc1Cc1cccc2ccccc12 | 107.1 |
| C-C | FC(F)(F)c1nc[c]n1C(F)(F)F + [CH2]c1cccc2ccccc12 | 99.0 |
| C-C | [CH2]c1cnc(C(F)(F)F)n1C(F)(F)F + [c]1cccc2ccccc12 | 90.2 |
| C-H | FC(F)(F)c1ncc([CH]c2cccc3ccccc23)n1C(F)(F)F + [H] | 85.1 |
| C-N | FC(F)(F)C1=NC=C(Cc2cccc3ccccc23)[N]1 + F[C](F)F | 80.5 |